**Bond dissociation enthalpies, computed (gas phase, 298.15 K, some bonds left out, ±0.02 eV)**

**COCC1=CC1c1ccco1**

bond: radicals formed, bond dissociation enthalpy (eV)
- C-O: C[O] + [CH2]C1=CC1c1ccco1, 3.016
- C-H: CO[CH]C1=CC1c1ccco1 + [H], 3.509
- C-O: [CH3] + [O]CC1=CC1c1ccco1, 3.648
- C-H: COCC1=C[C]1c1ccco1 + [H], 3.997
- C-C: [CH2]OC + [C]1=CC1c1ccco1, 4.044
- C-H: [CH2]OCC1=CC1c1ccco1 + [H], 4.158
- C-H: COCC1=[C]C1c1ccco1 + [H], 4.584
- C-C: COCC1=C[CH]1 + [c]1ccco1, 4.911
- C-H: COCC1=CC1c1c[c]co1 + [H], 5.184
- C-H: COCC1=CC1c1cc[c]o1 + [H], 5.193
- C-H: COCC1=CC1c1[c]cco1 + [H], 5.213

**CCc1cccc(C=CCC(N)=O)c1**

- C-C: [CH2]C=Cc1cccc(CC)c1 + N[C]=O, 2.976
- C-C: [CH3] + [CH2]c1cccc(C=CCC(N)=O)c1, 3.366
- C-H: CCc1cccc(C=C[CH]C(N)=O)c1 + [H], 3.383
- C-C: [CH]=Cc1cccc(CC)c1 + [CH2]C(N)=O, 4.258
- C-N: CCc1cccc(C=CC[C]=O)c1 + [NH2], 4.300
- C-H: [CH2]Cc1cccc(C=CCC(N)=O)c1 + [H], 4.409
- C-C: [CH2]C + NC(=O)CC=Cc1c[c]ccc1, 4.438
- C-H: CCc1cccc([C]=CCC(N)=O)c1 + [H], 4.553
- C-H: CCc1cccc(C=[C]CC(N)=O)c1 + [H], 4.690
- C-H: CCc1[c]c(C=CCC(N)=O)ccc1 + [H], 4.851
- C-H: CCc1cc[c]c(C=CCC(N)=O)c1 + [H], 4.869
- C-H: CCc1c[c]cc(C=CCC(N)=O)c1 + [H], 4.880
- C-H: CCc1[c]ccc(C=CCC(N)=O)c1 + [H], 4.896
- N-H: CCc1cccc(C=CCC([NH])=O)c1 + [H], 4.908
- C-C: CCc1c[c]ccc1 + [CH]=CCC(N)=O, 5.092

**N#CC(O)Cc1ccncc1**

- C-C: N#C[CH]O + [CH2]c1ccncc1, 2.923
- C-O: N#C[CH]Cc1ccncc1 + [OH], 3.737
- C-H: N#C[C](O)Cc1ccncc1 + [H], 3.770
- C-H: N#CC(O)[CH]c1ccncc1 + [H], 4.055
- C-C: [CH2]C(O)C#N + [c]1ccncc1, 4.538
- C-H: N#CC(O)Cc1c[c]ncc1 + [H], 4.661
- O-H: N#CC([O])Cc1ccncc1 + [H], 4.731
- C-H: N#CC(O)Cc1[c]cncc1 + [H], 4.908
- C-C: [C]#N + O[CH]Cc1ccncc1, 4.933

**NCc1ccc2cccc(C(N)=O)c2c1**

- C-N: [NH2] + [CH2]c1ccc2cccc(C(N)=O)c2c1, 3.151
- C-H: N[CH]c1ccc2cccc(C(N)=O)c2c1 + [H], 3.440
- C-C: [CH2]N + NC(=O)c1cccc2cc[c]cc12, 4.161
- C-N: NCc1ccc2cccc([C]=O)c2c1 + [NH2], 4.183
- C-C: NCc1ccc2ccc[c]c2c1 + N[C]=O, 4.310
- N-H: [NH]Cc1ccc2cccc(C(N)=O)c2c1 + [H], 4.351
- C-H: NCc1ccc2cc[c]c(C(N)=O)c2c1 + [H], 4.827
- N-H: [NH]C(=O)c1cccc2ccc(CN)cc12 + [H], 4.872
- C-H: NCc1[c]cc2cccc(C(N)=O)c2c1 + [H], 4.888
- C-H: NCc1c[c]c2cccc(C(N)=O)c2c1 + [H], 4.893
- C-H: NCc1ccc2c[c]cc(C(N)=O)c2c1 + [H], 4.899
- C-H: NCc1[c]c2c(C(N)=O)cccc2cc1 + [H], 4.900
- C-H: NCc1ccc2[c]ccc(C(N)=O)c2c1 + [H], 4.901

**C#CC(O)C(=O)OCC1CC1**

- C-C: C#C[CH]O + O=[C]OCC1CC1, 3.282
- C-H: C#C[C](O)C(=O)OCC1CC1 + [H], 3.398
- C-O: C#C[CH]C(=O)OCC1CC1 + [OH], 3.426
- C-H: C#CC(O)C(=O)O[CH]C1CC1 + [H], 4.201
- C-C: C#CC(O)C(=O)O[CH2] + [CH]1CC1, 4.340
- C-O: C#CC(O)[C]=O + [O]CC1CC1, 4.410
- C-C: [C]#C + O=C([CH]O)OCC1CC1, 4.580
- C-H: C#CC(O)C(=O)OC[C]1CC1 + [H], 4.666
- C-H: C#CC(O)C(=O)OCC1[CH]C1 + [H], 4.734
- O-H: C#CC([O])C(=O)OCC1CC1 + [H], 4.841
- C-H: [C]#CC(O)C(=O)OCC1CC1 + [H], 5.779

**CCCCCCCCN**

- C-C: [CH2]CCCCCC + [CH2]N, 3.523
- C-N: [CH2]CCCCCCC + [NH2], 3.671
- C-C: [CH2]CCCC + [CH2]CCN, 3.816
- C-C: [CH2]C + [CH2]CCCCCN, 3.822
- C-C: [CH2]CCC + [CH2]CCCN, 3.823
- C-C: [CH2]CC + [CH2]CCCCN, 3.824
- C-C: [CH2]CCCCC + [CH2]CN, 3.830
- C-C: [CH3] + [CH2]CCCCCCN, 3.846
- C-H: CCCCCCC[CH]N + [H], 3.987
- C-H: CCCCC[CH]CCN + [H], 4.266
- C-H: C[CH]CCCCCCN + [H], 4.267
- C-H: CC[CH]CCCCCN + [H], 4.268
- C-H: CCC[CH]CCCCN + [H], 4.278
- C-H: CCCC[CH]CCCN + [H], 4.281
- C-H: CCCCCC[CH]CN + [H], 4.283
- N-H: CCCCCCCC[NH] + [H], 4.314
- C-H: [CH2]CCCCCCCN + [H], 4.395

**C#CCC=NCC1CC1**

- C-N: C#CCC=[N] + [CH2]C1CC1, 3.186
- C-C: C#C[CH2] + [CH]=NCC1CC1, 3.387
- C-H: C#C[CH]C=NCC1CC1 + [H], 3.504
- C-H: C#CCC=N[CH]C1CC1 + [H], 3.678
- C-C: C#CCC=N[CH2] + [CH]1CC1, 3.796
- C-H: C#CC[C]=NCC1CC1 + [H], 4.263
- C-H: C#CCC=NC[C]1CC1 + [H], 4.651
- C-H: C#CCC=NCC1[CH]C1 + [H], 4.720
- C-C: [C]#C + [CH2]C=NCC1CC1, 4.909
- C-H: [C]#CCC=NCC1CC1 + [H], 5.784

**O=C1C([SiH3])CCC1C(F)(F)F**

- C-Si: O=C1[CH]CCC1C(F)(F)F + [SiH3], 3.348
- C-H: O=C1[C]([SiH3])CCC1C(F)(F)F + [H], 3.871
- C-C: O=C1[CH]CCC1[SiH3] + F[C](F)F, 3.890
- Si-H: O=C1C([SiH2])CCC1C(F)(F)F + [H], 3.997
- C-H: O=C1[C](C(F)(F)F)CCC1[SiH3] + [H], 4.099
- C-H: O=C1C([SiH3])[CH]CC1C(F)(F)F + [H], 4.212
- C-H: O=C1C([SiH3])C[CH]C1C(F)(F)F + [H], 4.300
- C-F: O=C1C([SiH3])CCC1[C](F)F + [F], 5.481